# Geometry and vibrations of CS[C@@H]1[C@@H](C(N)=O)CCN[C@H]1P(C)C, C9H19N2OPS, computed (isolated molecules, Å, at the energy minimum)

33
CS[C@@H]1[C@@H](C(N)=O)CCN[C@H]1P(C)C
H -2.1085 2.4789 1.1119
H -0.8652 1.7675 -0.7454
C 1.6414 0.1112 2.4673
C 0.0125 0.7975 -2.9217
N 1.7401 -0.4865 3.6869
H 0.9690 1.0424 -2.4577
H -0.6676 1.6448 -2.8242
C -0.3706 1.4574 1.8909
H -1.6112 -0.9546 -0.0206
P -0.6660 -0.7583 -2.2053
C 0.4218 -0.4068 0.3685
C -0.8852 -0.2393 -0.4271
H -2.3917 0.7967 1.5345
H 0.1985 0.6302 -3.9819
H -2.4264 -0.6437 -3.8564
S 0.9814 -2.1384 0.4205
H -0.3746 -0.6411 2.3481
H 2.8166 -3.0743 -0.7231
H 1.0770 -1.1969 3.9349
C 2.3436 -2.0954 -0.7563
H 1.2234 0.1811 -0.0873
H 1.9717 -1.9094 -1.7617
H 3.0657 -1.3376 -0.4603
H 0.3312 2.1866 1.4786
C -2.4051 -0.6053 -2.7676
O 2.5682 0.7130 1.9573
C 0.2685 0.0696 1.8170
H -0.5503 1.7271 2.9339
H -2.9844 -1.4474 -2.3908
C -1.6648 1.4834 1.0921
N -1.4737 1.0903 -0.2998
H -2.8522 0.3262 -2.4230
H 2.6668 -0.5688 4.0678

Vibrational wavenumbers, cm⁻¹: 42, 43, 52, 70, 111, 128, 146, 164, 190, 191, 194, 206, 234, 257, 270, 297, 328, 332, 374, 402, 407, 440, 512, 535, 565, 636, 682, 726, 740, 741, 764, 788, 812, 828, 862, 880, 902, 912, 965, 978, 982, 990, 1013, 1028, 1072, 1108, 1123, 1127, 1157, 1178, 1205, 1223, 1272, 1288, 1309, 1323, 1327, 1340, 1353, 1354, 1374, 1383, 1428, 1464, 1470, 1475, 1478, 1485, 1491, 1495, 1497, 1508, 1632, 1762, 3000, 3011, 3023, 3027, 3031, 3033, 3039, 3050, 3080, 3090, 3108, 3118, 3124, 3129, 3135, 3143, 3506, 3589, 3722
Zero-point energy: 176.4 kcal/mol
Entropy at 298.15 K (vibrations below 60 cm^-1 counted as 60): 549.3 J/(mol K)
Rotational constants (GHz): 0.791, 0.407, 0.320